# Tautomers (calculated, isolated molecules, 298.15 K, ±4 kJ/mol)

tautomer A	tautomer B	ΔH (A to B) (kJ/mol)	ΔG (A to B) (kJ/mol)	B at equilibrium (%)
COC(=O)c1ncc2nnsc2c1NC(=O)Nc1nnsn1	COC(=O)c1ncc2nnsc2c1N=C(O)Nc1nnsn1	65.9	65.3	<1
COC(=O)c1ncc2nnsc2c1NC(=O)Nc1nnsn1	COC(=O)c1ncc2nnsc2c1NC(O)=Nc1nnsn1	34.2	36.3	<1
COC(=O)c1ncc2nnsc2c1NC(=O)Nc1nnsn1	COC(=O)C1N=Cc2nnsc2C1=NC(=O)N=c1nns[nH]1	201.2	201.1	<1